Computed reaction thermochemistry (isolated molecules, 298.15 K, machine-learned potential, ±0.6 kcal/mol):

{"reaction": "CC(C)(C=O)CCN + ClCl = CC(C)(C=O)C(Cl)CN + Cl", "type": "chlorination of a saturated carbon", "heat_of_reaction_kcal_per_mol": -31.0}
{"reaction": "CC(C)(C=O)CCN + OO = CC(C)(CCN)C(=O)O + O", "type": "oxidation of the C(=O)-H group with hydrogen peroxide", "heat_of_reaction_kcal_per_mol": -88.5}
{"reaction": "CC(C)(C=O)CCO = C=CC(C)(C)C=O + O", "type": "loss of water", "heat_of_reaction_kcal_per_mol": 9.6}
{"reaction": "CC(C)(C=O)CCO + NO = CC(C)(C=NO)CCO + O", "type": "oxime formation", "heat_of_reaction_kcal_per_mol": -11.2}